## Isomers, computed (gas phase, 298.15 K, machine-learned potential, ±1.1 kJ/mol)

### C7H14FP

{"isomer": "CP(C)[C@@H]1CCC[C@H]1F", "enthalpy_above_the_lowest_of_these_kj_per_mol": 0}
{"isomer": "CP(C)[C@@H]1CCC[C@@H]1F", "enthalpy_above_the_lowest_of_these_kj_per_mol": 7}

### C15H19F3N2O2

{"isomer": "Cn1cc(C(=O)[C@@]23CC[C@@H](C(F)(F)F)[C@@H]2C[C@@H]3CCO)cn1", "enthalpy_above_the_lowest_of_these_kj_per_mol": 0}
{"isomer": "Cn1cc(C(=O)[C@@]23CC[C@@H](C(F)(F)F)[C@@H]2C[C@H]3CCO)cn1", "enthalpy_above_the_lowest_of_these_kj_per_mol": 2}
{"isomer": "Cn1cc(C(=O)[C@@]23CC[C@@H](C(F)(F)F)[C@H]2C[C@@H]3CCO)cn1", "enthalpy_above_the_lowest_of_these_kj_per_mol": 124}
{"isomer": "Cn1cc(C(=O)[C@@]23CC[C@@H](C(F)(F)F)[C@H]2C[C@H]3CCO)cn1", "enthalpy_above_the_lowest_of_these_kj_per_mol": 125}

### C6H9NO5S

{"isomer": "C=CO[C@@H](/C=C/S(C)(=O)=O)[N+](=O)[O-]", "enthalpy_above_the_lowest_of_these_kj_per_mol": 0}
{"isomer": "C=CO[C@@H](/C=C\\S(C)(=O)=O)[N+](=O)[O-]", "enthalpy_above_the_lowest_of_these_kj_per_mol": 8}

### C14H25NO3S

{"isomer": "O=C[C@@H]1CCC[C@@H](S(=O)(=O)NC2CCCCC2)CC1", "enthalpy_above_the_lowest_of_these_kj_per_mol": 0}
{"isomer": "O=C[C@@H]1CCC[C@H](S(=O)(=O)NC2CCCCC2)CC1", "enthalpy_above_the_lowest_of_these_kj_per_mol": 1}

### C4H13OPSi

{"isomer": "C[Si](C)(C)C[P@@H]O", "enthalpy_above_the_lowest_of_these_kj_per_mol": 0}
{"isomer": "C[SiH2]OCP(C)C", "enthalpy_above_the_lowest_of_these_kj_per_mol": 49}
{"isomer": "CP(C)C[C@@H](O)[SiH3]", "enthalpy_above_the_lowest_of_these_kj_per_mol": 193}
{"isomer": "CP(C)COC[SiH3]", "enthalpy_above_the_lowest_of_these_kj_per_mol": 240}

### C10H11F3O

{"isomer": "C#C[C@@H]1C[C@@H]2CO[C@@H]2C[C@H]1C(F)(F)F", "enthalpy_above_the_lowest_of_these_kj_per_mol": 0}
{"isomer": "C#C[C@@H]1C[C@@H]2CO[C@@H]2C[C@@H]1C(F)(F)F", "enthalpy_above_the_lowest_of_these_kj_per_mol": 6}
{"isomer": "C#C[C@@H]1C[C@H]2CO[C@@H]2C[C@H]1C(F)(F)F", "enthalpy_above_the_lowest_of_these_kj_per_mol": 46}
{"isomer": "C#C[C@@H]1C[C@@H]2CO[C@H]2C[C@@H]1C(F)(F)F", "enthalpy_above_the_lowest_of_these_kj_per_mol": 56}